Relaxed molecules, calculated positions (Å). Atoms in the order of the SMILES, hydrogens last

**C/N=C(/Cl)CCl**

atom x y z
C1 -0.63 -1.49 0.01
N2 0.25 -0.81 0.94
C3 0.58 0.39 0.73
Cl4 1.69 1.14 1.84
C5 0.14 1.31 -0.37
Cl6 1.24 1.16 -1.77
H7 -0.76 -1.00 -0.95
H8 -0.22 -2.49 -0.16
H9 -1.60 -1.61 0.49
H10 -0.86 1.06 -0.71
H11 0.18 2.34 -0.04

Double bond: N2=C3

**CSCC(=O)N(C)Cc1ccco1**

atom x y z
C1 1.66 1.89 -1.39
S2 0.11 2.68 -0.92
C3 0.23 2.52 0.88
C4 0.34 1.07 1.29
O5 1.44 0.61 1.58
N6 -0.78 0.30 1.31
C7 -2.06 0.70 0.74
C8 -0.57 -1.13 1.48
C9 -0.19 -1.81 0.21
C10 1.00 -2.14 -0.34
C11 0.71 -2.71 -1.62
C12 -0.64 -2.68 -1.75
O13 -1.21 -2.13 -0.64
H14 2.50 2.40 -0.92
H15 1.67 0.84 -1.11
H16 1.74 1.99 -2.47
H17 1.12 3.03 1.23
H18 -0.65 3.02 1.29
H19 -2.85 0.20 1.29
H20 -2.13 0.44 -0.31
H21 -2.20 1.77 0.85
H22 -1.50 -1.56 1.87
H23 0.22 -1.27 2.21
H24 1.96 -1.97 0.11
H25 1.40 -3.09 -2.35
H26 -1.32 -2.99 -2.52

Double bond: C4=O5
Aromatic bonds: C9:C10, C9:O13, C10:C11, C11:C12, C12:O13

**COc1ccc(/C=C\[C@H]2C[C@@H]2[N+](=O)[O-])cc1**

atom x y z
C1 -3.27 -1.34 -2.59
O2 -2.42 -2.26 -1.94
C3 -1.64 -1.78 -0.94
C4 -0.79 -2.70 -0.33
C5 0.06 -2.30 0.69
C6 0.09 -0.97 1.12
C7 1.03 -0.59 2.18
C8 1.66 0.59 2.33
C9 1.56 1.76 1.42
C10 2.79 2.33 0.79
C11 1.81 1.55 -0.04
N12 0.98 2.30 -0.98
O13 0.57 3.40 -0.64
O14 0.74 1.76 -2.05
C15 -0.80 -0.07 0.53
C16 -1.65 -0.46 -0.50
H17 -2.69 -0.53 -3.05
H18 -3.78 -1.90 -3.37
H19 -4.00 -0.91 -1.90
H20 -0.80 -3.73 -0.68
H21 0.72 -3.03 1.15
H22 1.27 -1.37 2.89
H23 2.33 0.70 3.18
H24 0.79 2.50 1.63
H25 2.81 3.40 0.63
H26 3.74 1.85 0.97
H27 2.05 0.58 -0.42
H28 -0.84 0.95 0.88
H29 -2.31 0.27 -0.93

Double bonds: C7=C8, N12=O13
Aromatic bonds: C3:C4, C3:C16, C4:C5, C5:C6, C6:C15, C15:C16

**N#CC[C@@H]1C=C[C@H](c2ccc(N)cc2)C=C1**

atom x y z
N1 2.58 -0.15 2.13
C2 1.72 0.11 2.85
C3 0.61 0.45 3.75
C4 -0.73 0.57 3.00
C5 -1.12 -0.73 2.36
C6 -1.43 -0.86 1.08
C7 -1.43 0.28 0.09
C8 -0.57 -0.04 -1.12
C9 0.80 -0.24 -0.99
C10 1.59 -0.52 -2.09
C11 1.03 -0.63 -3.36
N12 1.83 -0.86 -4.48
C13 -0.35 -0.44 -3.50
C14 -1.13 -0.15 -2.39
C15 -1.01 1.57 0.73
C16 -0.69 1.70 2.02
H17 0.54 -0.33 4.51
H18 0.85 1.38 4.25
H19 -1.46 0.81 3.78
H20 -1.13 -1.60 3.01
H21 -1.69 -1.83 0.68
H22 -2.46 0.40 -0.28
H23 1.26 -0.16 -0.01
H24 2.66 -0.66 -1.96
H25 2.69 -1.34 -4.27
H26 1.35 -1.30 -5.25
H27 -0.80 -0.51 -4.48
H28 -2.20 -0.01 -2.52
H29 -0.95 2.43 0.07
H30 -0.39 2.67 2.39

Double bonds: C5=C6, C15=C16
Triple bond: N1#C2
Aromatic bonds: C8:C9, C8:C14, C9:C10, C10:C11, C11:C13, C13:C14

**CCC/C=C/Cc1ccccc1**

atom x y z
C1 -0.02 -1.42 -2.71
C2 -0.26 -0.14 -3.50
C3 -1.14 0.86 -2.74
C4 -0.46 1.39 -1.51
C5 -0.89 1.20 -0.26
C6 -0.18 1.69 0.96
C7 0.25 0.55 1.86
C8 1.15 -0.40 1.39
C9 1.55 -1.46 2.20
C10 1.05 -1.57 3.50
C11 0.15 -0.63 3.97
C12 -0.25 0.43 3.15
H13 0.61 -2.12 -3.26
H14 0.46 -1.21 -1.76
H15 -0.97 -1.93 -2.50
H16 0.69 0.33 -3.74
H17 -0.74 -0.38 -4.45
H18 -1.38 1.69 -3.41
H19 -2.08 0.39 -2.46
H20 0.45 1.95 -1.67
H21 -1.80 0.62 -0.10
H22 0.69 2.27 0.66
H23 -0.84 2.36 1.53
H24 1.54 -0.32 0.38
H25 2.25 -2.19 1.83
H26 1.36 -2.39 4.13
H27 -0.24 -0.71 4.97
H28 -0.95 1.16 3.53

Double bond: C4=C5
Aromatic bonds: C7:C8, C7:C12, C8:C9, C9:C10, C10:C11, C11:C12

**C=CCCOC(=N)C[Si](C)(C)C**

atom x y z
C1 -1.05 3.51 -2.25
C2 -1.21 2.79 -1.14
C3 -2.50 2.15 -0.74
C4 -2.42 0.64 -0.68
O5 -1.47 0.31 0.34
C6 -1.24 -1.01 0.53
N7 -1.86 -1.87 -0.16
C8 -0.18 -1.22 1.56
Si9 1.56 -1.19 0.80
C10 1.70 -2.60 -0.41
C11 2.79 -1.41 2.19
C12 1.84 0.44 -0.06
H13 -1.87 3.69 -2.93
H14 -0.09 3.94 -2.50
H15 -0.37 2.62 -0.48
H16 -2.81 2.52 0.24
H17 -3.28 2.42 -1.45
H18 -3.38 0.19 -0.43
H19 -2.09 0.22 -1.62
H20 -1.56 -2.80 0.11
H21 -0.25 -0.45 2.32
H22 -0.33 -2.19 2.04
H23 2.68 -2.59 -0.90
H24 1.58 -3.56 0.08
H25 0.94 -2.52 -1.19
H26 2.63 -2.35 2.72
H27 2.71 -0.60 2.92
H28 3.81 -1.41 1.81
H29 1.71 1.28 0.63
H30 1.14 0.58 -0.88
H31 2.85 0.49 -0.46

Double bonds: C1=C2, C6=N7